Bond dissociation enthalpies (calculated, gas phase, 298.15 K, some bonds left out, from a machine-learned potential, ±2 kJ/mol):

O=C(O)C(NBr)c1ccc(F)cc1:

bond  radicals formed                  bond dissociation enthalpy (kJ/mol)
C-F   O=C(O)C(NBr)c1cc[c]cc1 + [F]     529.6
C-H   O=C(O)C(NBr)c1c[c]c(F)cc1 + [H]  483.3
C-H   O=C(O)C(NBr)c1[c]cc(F)cc1 + [H]  475.5
O-H   [O]C(=O)C(NBr)c1ccc(F)cc1 + [H]  465.5
C-O   O=[C]C(NBr)c1ccc(F)cc1 + [OH]    460.1
N-H   O=C(O)C([N]Br)c1ccc(F)cc1 + [H]  388.1
C-N   O=C(O)[CH]c1ccc(F)cc1 + [NH]Br   251.2
Br-N  [NH]C(C(=O)O)c1ccc(F)cc1 + [Br]  211.7

O=C(O)C(NC(F)F)c1ccccc1:

bond  radicals formed                  bond dissociation enthalpy (kJ/mol)
C-F   O=C(O)C(N[CH]F)c1ccccc1 + [F]    507.2
C-H   O=C(O)C(NC(F)F)c1[c]cccc1 + [H]  473.7
C-H   O=C(O)C(NC(F)F)c1cc[c]cc1 + [H]  472.8
C-H   O=C(O)C(NC(F)F)c1c[c]ccc1 + [H]  472.5
O-H   [O]C(=O)C(NC(F)F)c1ccccc1 + [H]  465.2
C-O   O=[C]C(NC(F)F)c1ccccc1 + [OH]    461.4
N-H   O=C(O)C([N]C(F)F)c1ccccc1 + [H]  436.5
C-H   O=C(O)C(N[C](F)F)c1ccccc1 + [H]  422.3
C-N   [NH]C(C(=O)O)c1ccccc1 + F[CH]F   404.8
C-C   O=C(O)[CH]NC(F)F + [c]1ccccc1    358.6
C-H   O=C(O)[C](NC(F)F)c1ccccc1 + [H]  330.0
C-C   O=[C]O + FC(F)N[CH]c1ccccc1      314.6
C-N   O=C(O)[CH]c1ccccc1 + [NH]C(F)F   306.2

O=C(O)C(NC1CC1)c1ccco1:

bond  radicals formed                  bond dissociation enthalpy (kJ/mol)
C-H   O=C(O)C(NC1CC1)c1[c]cco1 + [H]   503.4
C-H   O=C(O)C(NC1CC1)c1c[c]co1 + [H]   502.6
C-H   O=C(O)C(NC1CC1)c1cc[c]o1 + [H]   502.4
C-H   O=C(O)C(NC1[CH]C1)c1ccco1 + [H]  458.1
C-O   O=[C]C(NC1CC1)c1ccco1 + [OH]     456.4
C-H   O=C(O)C(N[C]1CC1)c1ccco1 + [H]   419.6
C-N   [NH]C(C(=O)O)c1ccco1 + [CH]1CC1  396.4
N-H   O=C(O)C([N]C1CC1)c1ccco1 + [H]   386.9
C-C   O=C(O)[CH]NC1CC1 + [c]1ccco1     375.5
C-H   O=C(O)[C](NC1CC1)c1ccco1 + [H]   325.4
C-C   O=[C]O + [CH](NC1CC1)c1ccco1     294.5
C-N   O=C(O)[CH]c1ccco1 + [NH]C1CC1    240.4

O=C(O)C(NCCl)c1ccco1:

bond  radicals formed                 bond dissociation enthalpy (kJ/mol)
C-H   O=C(O)C(NCCl)c1[c]cco1 + [H]    504.1
C-H   O=C(O)C(NCCl)c1c[c]co1 + [H]    502.9
C-H   O=C(O)C(NCCl)c1cc[c]o1 + [H]    501.9
O-H   [O]C(=O)C(NCCl)c1ccco1 + [H]    465.0
C-O   O=[C]C(NCCl)c1ccco1 + [OH]      461.7
N-H   O=C(O)C([N]CCl)c1ccco1 + [H]    430.6
C-H   O=C(O)C(N[CH]Cl)c1ccco1 + [H]   411.1
C-C   O=C(O)[CH]NCCl + [c]1ccco1      388.7
C-N   [NH]C(C(=O)O)c1ccco1 + [CH2]Cl  367.1
C-Cl  [CH2]NC(C(=O)O)c1ccco1 + [Cl]   344.9
C-H   O=C(O)[C](NCCl)c1ccco1 + [H]    327.2
C-C   O=[C]O + ClCN[CH]c1ccco1        299.4
C-N   O=C(O)[CH]c1ccco1 + [NH]CCl     272.6

O=C(O)C(NCc1ccccc1)c1ccncc1:

bond  radicals formed                        bond dissociation enthalpy (kJ/mol)
C-H   O=C(O)C(NCc1ccccc1)c1[c]cncc1 + [H]    475.6
C-H   O=C(O)C(NCc1cc[c]cc1)c1ccncc1 + [H]    472.3
C-H   O=C(O)C(NCc1[c]cccc1)c1ccncc1 + [H]    471.2
C-H   O=C(O)C(NCc1c[c]ccc1)c1ccncc1 + [H]    470.7
C-O   O=[C]C(NCc1ccccc1)c1ccncc1 + [OH]      459.9
C-H   O=C(O)C(NCc1ccccc1)c1c[c]ncc1 + [H]    448.8
N-H   O=C(O)C([N]Cc1ccccc1)c1ccncc1 + [H]    408.0
C-C   [CH2]NC(C(=O)O)c1ccncc1 + [c]1ccccc1   402.9
C-C   O=C(O)[CH]NCc1ccccc1 + [c]1ccncc1      342.7
C-H   O=C(O)C(N[CH]c1ccccc1)c1ccncc1 + [H]   342.3
C-H   O=C(O)[C](NCc1ccccc1)c1ccncc1 + [H]    317.0
C-C   O=[C]O + [CH](NCc1ccccc1)c1ccncc1      315.1
C-N   [NH]C(C(=O)O)c1ccncc1 + [CH2]c1ccccc1  309.0
C-N   O=C(O)[CH]c1ccncc1 + [NH]Cc1ccccc1     293.7

O=C(O)C(NCl)C(=O)O:

bond  radicals formed             bond dissociation enthalpy (kJ/mol)
O-H   [O]C(=O)C(NCl)C(=O)O + [H]  480.2
C-O   O=[C]C(NCl)C(=O)O + [OH]    467.8
N-H   O=C(O)C([N]Cl)C(=O)O + [H]  397.1
C-H   O=C(O)[C](NCl)C(=O)O + [H]  346.0
C-C   O=[C]O + O=C(O)[CH]NCl      309.5
C-N   O=C(O)[CH]C(=O)O + [NH]Cl   281.5
Cl-N  [NH]C(C(=O)O)C(=O)O + [Cl]  240.2

O=C(O)C(NCl)c1ccc(F)cc1:

bond  radicals formed                  bond dissociation enthalpy (kJ/mol)
C-F   O=C(O)C(NCl)c1cc[c]cc1 + [F]     529.6
C-H   O=C(O)C(NCl)c1c[c]c(F)cc1 + [H]  483.3
C-H   O=C(O)C(NCl)c1[c]cc(F)cc1 + [H]  475.5
O-H   [O]C(=O)C(NCl)c1ccc(F)cc1 + [H]  465.9
C-O   O=[C]C(NCl)c1ccc(F)cc1 + [OH]    460.4
N-H   O=C(O)C([N]Cl)c1ccc(F)cc1 + [H]  381.2
C-C   O=C(O)[CH]NCl + Fc1cc[c]cc1      366.6
C-H   O=C(O)[C](NCl)c1ccc(F)cc1 + [H]  327.9
Cl-N  [NH]C(C(=O)O)c1ccc(F)cc1 + [Cl]  252.1
C-N   O=C(O)[CH]c1ccc(F)cc1 + [NH]Cl   245.5

O=C(O)C(NF)C(F)F:

bond  radicals formed           bond dissociation enthalpy (kJ/mol)
C-F   O=C(O)C([CH]F)NF + [F]    502.4
O-H   [O]C(=O)C(NF)C(F)F + [H]  469.5
C-O   O=[C]C(NF)C(F)F + [OH]    462.2
C-H   O=C(O)C(NF)[C](F)F + [H]  430.1
N-H   O=C(O)C([N]F)C(F)F + [H]  376.4
C-H   O=C(O)[C](NF)C(F)F + [H]  368.7
C-C   O=C(O)[CH]NF + F[CH]F     323.6
C-N   O=C(O)[CH]C(F)F + [NH]F   294.6
F-N   [NH]C(C(=O)O)C(F)F + [F]  285.9